## Conformers of CC(=O)N[C@@H]1N[C@H]1[C@@H]1CO1 (calculated, isolated molecules, atoms numbered as in the SMILES, hydrogens last, ±0.4 kJ/mol)

conformer: shape | relative energy (kJ/mol)
1: C1-C2-N4-C5 -178°; C2-N4-C5-N6 154°; N6-C7-C8-C9 117° | 0.00
2: C1-C2-N4-C5 -176°; C2-N4-C5-N6 152°; N6-C7-C8-C9 116° | 0.39
3: C1-C2-N4-C5 -9°; C2-N4-C5-N6 -78°; N6-C7-C8-C9 115° | 13.43
4: C1-C2-N4-C5 4°; C2-N4-C5-N6 153°; N6-C7-C8-C9 116° | 13.81
5: C1-C2-N4-C5 177°; C2-N4-C5-N6 35°; N6-C7-C8-C9 -125°; hydrogen bond N6-H···O3 2.20 Å | 14.36